Bonds broken and formed, computed (gas phase, 298.15 K, bond dissociation enthalpies in kcal/mol, from a machine-learned potential, ±0.4 kcal/mol)

C#CC1NC1C(=C)C + [H][H] → C + C#CC1NC1C=C: ΔH -9.1 kcal/mol
  broken: C-C in C#CC1NC1C(=C)C 100.6, H-H in [H][H] 104.1
  formed: C-H in C 104.7, C-H in C#CC1NC1C=C 109.1

C#CCCCO + S → OCS + C#CCC: ΔH 3.6 kcal/mol
  broken: C-C in C#CCCCO 87.9, S-H in S 90.9
  formed: C-S in OCS 72.8, C-H in C#CCC 102.4